Conformers (calculated, isolated molecules, atoms numbered as in the SMILES, hydrogens last, from a machine-learned potential, ±0.1 kcal/mol)

**C=CO[C@H](/C=C\c1ccc([N+](=O)[O-])cc1)CC#N**

conformer	shape	energy above the lowest (kcal/mol)
1	C1-C2-O3-C4 164°; C2-O3-C4-C5 -71°; O3-C4-C5-C6 119°; C5-C6-C7-C8 -129°; C9-C10-N11-O12 -180°	0.00
2	C1-C2-O3-C4 1°; C2-O3-C4-C5 -160°; O3-C4-C5-C6 134°; C5-C6-C7-C8 -59°; C9-C10-N11-O12 0°	0.03
3	C1-C2-O3-C4 1°; C2-O3-C4-C5 -72°; O3-C4-C5-C6 170°; C5-C6-C7-C8 126°; C9-C10-N11-O12 180°	1.02
4	C1-C2-O3-C4 -159°; C2-O3-C4-C5 -164°; O3-C4-C5-C6 134°; C5-C6-C7-C8 -64°; C9-C10-N11-O12 0°	1.51
5	C1-C2-O3-C4 3°; C2-O3-C4-C5 -76°; O3-C4-C5-C6 -11°; C5-C6-C7-C8 -50°; C9-C10-N11-O12 -179°	1.67

**O=P(O)(O)O/C=C/B(O)O**

conformer	shape	energy above the lowest (kcal/mol)
1	O1-P2-O3-H11 33°; O1-P2-O4-H12 28°; O1-P2-O5-C6 39°; P2-O5-C6-C7 167°; C6-C7-B8-O9 -180°	0.00
2	O1-P2-O3-H11 -21°; O1-P2-O4-H12 -22°; O1-P2-O5-C6 -56°; P2-O5-C6-C7 11°; C6-C7-B8-O9 0°	0.66
3	O1-P2-O3-H11 178°; O1-P2-O4-H12 19°; O1-P2-O5-C6 43°; P2-O5-C6-C7 166°; C6-C7-B8-O9 1°	0.90
4	O1-P2-O3-H11 -27°; O1-P2-O4-H12 -42°; O1-P2-O5-C6 178°; P2-O5-C6-C7 -174°; C6-C7-B8-O9 -179°	1.02
5	O1-P2-O3-H11 -16°; O1-P2-O4-H12 -178°; O1-P2-O5-C6 -55°; P2-O5-C6-C7 27°; C6-C7-B8-O9 -22°	2.43

**O=P(O)(O)O/C=C\B(O)O**

conformer	shape	energy above the lowest (kcal/mol)
1	O1-P2-O3-H11 -172°; O1-P2-O4-H12 -14°; O1-P2-O5-C6 -63°; P2-O5-C6-C7 90°; C6-C7-B8-O9 141°; hydrogen bond O10-H···O1 1.79 Å	0.00
2	O1-P2-O3-H11 -26°; O1-P2-O4-H12 -43°; O1-P2-O5-C6 178°; P2-O5-C6-C7 -178°; C6-C7-B8-O9 -1°	1.37
3	O1-P2-O3-H11 27°; O1-P2-O4-H12 38°; O1-P2-O5-C6 35°; P2-O5-C6-C7 166°; C6-C7-B8-O9 0°	6.91

**CO[C@H]1CCC=C1c1ccccc1**

conformer	shape	energy above the lowest (kcal/mol)
1	C1-O2-C3-C4 -62°; C6-C7-C8-C9 -16°	0.00
2	C1-O2-C3-C4 82°; C6-C7-C8-C9 155°	0.18
3	C1-O2-C3-C4 72°; C6-C7-C8-C9 -155°	0.64
4	C1-O2-C3-C4 -71°; C6-C7-C8-C9 -164°	0.76
5	C1-O2-C3-C4 177°; C6-C7-C8-C9 -144°	1.04

**CC[C@H]1CCNC(=O)C1**

conformer	shape	energy above the lowest (kcal/mol)
1	C1-C2-C3-C4 177°	0.00
2	C1-C2-C3-C4 59°	0.68
3	C1-C2-C3-C4 -59°	0.90
4	C1-C2-C3-C4 62°	2.91
5	C1-C2-C3-C4 60°	3.18

**CC(=O)OCC(=O)OCCN**

conformer	shape	energy above the lowest (kcal/mol)
1	C1-C2-O4-C5 -176°; C2-O4-C5-C6 62°; O4-C5-C6-O7 31°; C5-C6-O8-C9 176°; C6-O8-C9-C10 -74°	0.00
2	C1-C2-O4-C5 176°; C2-O4-C5-C6 -71°; O4-C5-C6-O7 -10°; C5-C6-O8-C9 179°; C6-O8-C9-C10 177°	0.12
3	C1-C2-O4-C5 -174°; C2-O4-C5-C6 70°; O4-C5-C6-O7 11°; C5-C6-O8-C9 179°; C6-O8-C9-C10 -83°	0.56
4	C1-C2-O4-C5 -174°; C2-O4-C5-C6 73°; O4-C5-C6-O7 3°; C5-C6-O8-C9 180°; C6-O8-C9-C10 86°	0.57
5	C1-C2-O4-C5 -174°; C2-O4-C5-C6 72°; O4-C5-C6-O7 5°; C5-C6-O8-C9 -180°; C6-O8-C9-C10 83°	0.95